**Acidities of CC(=O)NC1CCCC(CN)C1, computed (gas phase, 298.15 K, from a machine-learned potential, ±2 kJ/mol)**

ion formed	atom	deprotonation enthalpy (kJ/mol)
CC(=O)[N-]C1CCCC(CN)C1	N	1490.1
[CH2-]C(=O)NC1CCCC(CN)C1	C	1569.1
CC(=O)NC1CCCC(C[NH-])C1	N	1630.5